Reaction thermochemistry, calculated (isolated molecules, 298.15 K, ±0.7 kcal/mol)

reaction	type	ΔH (kcal/mol)
CC(C)C1C=CC=CC1=O + Br ⇌ CC(C)C1CC(Br)C=CC1=O	addition of hydrogen bromide to the C=C bond	-13.0
CC(C)C1C=CC=CC1=O + C ⇌ CC + CCC1C=CC=CC1=O	exchange of groups with methane	4.0
CC(C)C1C=CC=CC1=O + C=C ⇌ CC(C)C1C(=O)C2C=CC1CC2	Diels-Alder reaction with ethylene	-29.2
CC(C)C1C=CC=CC1=O + O ⇌ CC(C)C1C=CC=CC1(O)O	hydration of the carbonyl group	1.4
CC(C)C1C=CC=CC1=O + ClCl ⇌ CC(C)(Cl)C1C=CC=CC1=O + Cl	chlorination of a saturated carbon	-31.4
CC(C)C1C=CC=CC1=O + BrBr ⇌ CC(C)C1C=CC(Br)C(Br)C1=O	addition of bromine to the C=C bond	-20.6
CC(C)C1C=CC=CC1=O + O ⇌ CC(C)C1C(=O)C=CCC1O	addition of water to the C=C bond	-5.3
CC(C)C1C=CC=CC1=O + Cl ⇌ CC(C)C1C=CC(Cl)CC1=O	addition of hydrogen chloride to the C=C bond	-7.7
Nc1cccnc1Cl + O[N+](=O)[O-] ⇌ Nc1cc([N+](=O)[O-])cnc1Cl + O	nitration of the aromatic ring with nitric acid	-28.1
Nc1cccnc1Cl + O[N+](=O)[O-] ⇌ Nc1c([N+](=O)[O-])ccnc1Cl + O	nitration of the aromatic ring with nitric acid	-29.4
Nc1cccnc1Cl + ClCl ⇌ Nc1ccc(Cl)nc1Cl + Cl	chlorination of the aromatic ring	-29.5
Nc1cccnc1Cl + ClCl ⇌ Nc1cc(Cl)cnc1Cl + Cl	chlorination of the aromatic ring	-28.2
[O-][N+]#Cc1ccc(C(F)(F)F)cc1 + O[N+](=O)[O-] ⇌ O=[N+]([O-])c1cc(C(F)(F)F)ccc1C#[N+][O-] + O	nitration of the aromatic ring with nitric acid	-23.3
[O-][N+]#Cc1ccc(C(F)(F)F)cc1 + ClCl ⇌ [O-][N+]#Cc1ccc(C(F)(F)F)c(Cl)c1 + Cl	chlorination of the aromatic ring	-25.2
[O-][N+]#Cc1ccc(C(F)(F)F)cc1 + O[N+](=O)[O-] ⇌ O=[N+]([O-])c1cc(C#[N+][O-])ccc1C(F)(F)F + O	nitration of the aromatic ring with nitric acid	-19.8
[O-][N+]#Cc1ccc(C(F)(F)F)cc1 + C ⇌ Cc1ccc(C#[N+][O-])cc1 + FC(F)F	exchange of groups with methane	3.6
[O-][N+]#Cc1ccc(C(F)(F)F)cc1 + C ⇌ C#[N+][O-] + Cc1ccc(C(F)(F)F)cc1	exchange of groups with methane	5.9
[O-][N+]#Cc1ccc(C(F)(F)F)cc1 + ClCl ⇌ [O-][N+]#Cc1ccc(C(F)(F)F)cc1Cl + Cl	chlorination of the aromatic ring	-27.2
C=CC(OC)OC=N + Br ⇌ COC(OC=N)C(C)Br	addition of hydrogen bromide to the C=C bond	-20.6
C=CC(OC)OC=N + C ⇌ C=CC + COCOC=N	exchange of groups with methane	6.3
C=CC(OC)OC=N + Br ⇌ COC(CCBr)OC=N	addition of hydrogen bromide to the C=C bond	-20.0
C=CC(OC)OC=N + [H][H] ⇌ C=CC(OC)OCN	hydrogenation of the C=N bond	-16.8
C=CC(OC)OC=N + ClCl ⇌ C=CC(Cl)(OC)OC=N + Cl	chlorination of a saturated carbon	-29.6
C=CC(OC)OC=N + C=CC=C ⇌ COC(OC=N)C1CC=CCC1	Diels-Alder reaction with 1,3-butadiene	-42.4
C=CC(OC)OC=N + ClCl ⇌ C=CC(OC=N)OCCl + Cl	chlorination of a saturated carbon	-31.8
C=CC(OC)OC=N + [H][H] ⇌ CCC(OC)OC=N	hydrogenation of the C=C bond	-33.5
NC(=O)c1cccc(OCC2CC2)c1 + O[N+](=O)[O-] ⇌ NC(=O)c1cccc(OCC2CC2)c1[N+](=O)[O-] + O	nitration of the aromatic ring with nitric acid	-22.5
NC(=O)c1cccc(OCC2CC2)c1 + C ⇌ Cc1cccc(OCC2CC2)c1 + NC=O	exchange of groups with methane	8.9
NC(=O)c1cccc(OCC2CC2)c1 + ClCl ⇌ NC(=O)c1cccc(OCC2CC2)c1Cl + Cl	chlorination of the aromatic ring	-24.4
NC(=O)c1cccc(OCC2CC2)c1 + [H][H] ⇌ CCCCOc1cccc(C(N)=O)c1	opening of the three-membered ring with hydrogen	-36.5
NC(=O)c1cccc(OCC2CC2)c1 + ClCl ⇌ NC(=O)c1cccc(OC(Cl)C2CC2)c1 + Cl	chlorination of a saturated carbon	-32.0
NC(=O)c1cccc(OCC2CC2)c1 + ClCl ⇌ NC(=O)c1cccc(OCC2(Cl)CC2)c1 + Cl	chlorination of a saturated carbon	-28.9
NC(=O)c1cccc(OCC2CC2)c1 + [H][H] ⇌ CC(C)COc1cccc(C(N)=O)c1	opening of the three-membered ring with hydrogen	-38.3
NC(=O)c1cccc(OCC2CC2)c1 + O[N+](=O)[O-] ⇌ NC(=O)c1cc(OCC2CC2)cc([N+](=O)[O-])c1 + O	nitration of the aromatic ring with nitric acid	-30.0
C#CCCC(F)C1CO1 + ClCl ⇌ C#CCC(Cl)C(F)C1CO1 + Cl	chlorination of a saturated carbon	-27.9
C#CCCC(F)C1CO1 + C ⇌ C#C + CCCC(F)C1CO1	exchange of groups with methane	7.2
C#CCCC(F)C1CO1 + ClCl ⇌ C#CCCC(F)C1(Cl)CO1 + Cl	chlorination of a saturated carbon	-31.1
C#CCCC(F)C1CO1 + [H][H] ⇌ C=CCCC(F)C1CO1	hydrogenation of the C#C bond to C=C	-40.0
C#CCCC(F)C1CO1 + O ⇌ C#CCCC(F)C(O)CO	opening of the epoxide with water	-24.0
C#CCCC(F)C1CO1 + C ⇌ C#CCCCF + CC1CO1	exchange of groups with methane	5.0